**Isomers (calculated, gas phase, 298.15 K)**

C11H25NOSi (±0.6 kcal/mol)

| isomer | enthalpy above the lowest of these (kcal/mol) |
| --- | --- |
| CN[C@@H]1CCC[C@H]1CCO[Si](C)(C)C | 0.0 |
| CO/C(CC(C)(C)C)=N/C[Si](C)(C)C | 25.3 |
| CCC[Si](C)(C)[C@@H]1CCN(C)[C@@H]1OC | 36.1 |

C13H12N2O3S (±0.3 kcal/mol)

| isomer | enthalpy above the lowest of these (kcal/mol) |
| --- | --- |
| O=S(=O)(Nc1ccccc1)c1cccc(/C=N/O)c1 | 0.0 |
| O=S(=O)(Nc1ccccc1)c1cccc(/C=N\O)c1 | 2.2 |

C6H6ClNO (±0.4 kcal/mol)

| isomer | enthalpy above the lowest of these (kcal/mol) |
| --- | --- |
| Oc1ncccc1CCl | 0.0 |
| O=c1cc(CCl)cc[nH]1 | 0.4 |
| O=Cc1ccc(CCl)[nH]1 | 9.4 |
| COc1ccc(Cl)cn1 | 13.0 |
| COc1ncccc1Cl | 13.9 |
| COc1ccnc(Cl)c1 | 16.1 |
| COc1cccnc1Cl | 20.3 |
| COc1cncc(Cl)c1 | 21.2 |
| COc1cnccc1Cl | 22.2 |
| N#CC/C=C/C(=O)CCl | 27.9 |
| Clc1nc(C2CC2)co1 | 40.7 |
| C#C[C@@H]1CC(=O)N(Cl)C1 | 63.3 |

C14H14FN3O (±0.8 kcal/mol)

| isomer | enthalpy above the lowest of these (kcal/mol) |
| --- | --- |
| CC(C)c1nc(/C=N/c2c(F)cccc2C=O)c[nH]1 | 0.0 |
| Cc1cnccc1/C=N/c1cnc(CCO)c(F)c1 | 6.7 |

C14H22N4O2 (±0.3 kcal/mol)

| isomer | enthalpy above the lowest of these (kcal/mol) |
| --- | --- |
| CO[C@@H]1[C@@H](N)CC[C@H]1N[C@H](C)c1ccnnc1C(C)=O | 0.0 |
| CO[C@@H]1[C@@H](N)CC[C@H]1N[C@@H](C)c1ccnnc1C(C)=O | 2.4 |
| CO[C@@H]1[C@H](N)CC[C@@H]1N[C@H](C)c1ccnnc1C(C)=O | 2.8 |
| CO[C@@H]1[C@H](N)CC[C@@H]1N[C@@H](C)c1ccnnc1C(C)=O | 2.9 |

C8H16BN3O3 (±0.2 kcal/mol)

| isomer | enthalpy above the lowest of these (kcal/mol) |
| --- | --- |
| CN[C@@H]1NN(C=O)[C@H]2CCC[C@@]12B(O)O | 0.0 |
| CN[C@@H]1NN(C=O)[C@@H]2CCC[C@]12B(O)O | 3.2 |
| CN[C@@H]1NN(C=O)[C@@H]2CCC[C@@]12B(O)O | 15.5 |

C12H12ClFS (±0.2 kcal/mol)

| isomer | enthalpy above the lowest of these (kcal/mol) |
| --- | --- |
| C=C[C@@H](S/C=C\CF)c1ccc(Cl)cc1 | 0.0 |
| C=C[C@@H](S/C=C/CF)c1ccc(Cl)cc1 | 0.5 |

C12H11FS (±0.6 kcal/mol)

| isomer | enthalpy above the lowest of these (kcal/mol) |
| --- | --- |
| Cc1ccc(-c2ccc(CF)s2)cc1 | 0.0 |
| F[C@@H](Cc1cccs1)c1ccccc1 | 1.5 |
| F[C@@H](Cc1ccccc1)c1cccs1 | 1.8 |